## Computed heats of reaction (isolated molecules, 298.15 K, ±0.6 kcal/mol)

reaction: type | ΔH (kcal/mol) | Gibbs energy of reaction (kcal/mol)
O=CCCc1cccs1 + NO ⇌ ON=CCCc1cccs1 + O: oxime formation | -12.4 | -10.8
O=CCCc1cccs1 + [H][H] ⇌ OCCCc1cccs1: hydrogenation of the C=O bond | -17.3 | -8.7
CCCNC(=O)CCl + ClCl ⇌ CC(Cl)CNC(=O)CCl + Cl: chlorination of a saturated carbon | -32.3 | -31.2
CCCNC(=O)CCl + C ⇌ CCCNC(C)=O + CCl: exchange of groups with methane | 3.2 | 1.3
N#CC(CC=O)N=O + [H][H] ⇌ N#CC(CCO)N=O: hydrogenation of the C=O bond | -18.2 | -10.0
N#CC(CC=O)N=O + C#N ⇌ N#CC(O)CC(C#N)N=O: addition of hydrogen cyanide to the carbonyl group | -11.9 | -1.1
NC1CCC(C=O)C1 + OO ⇌ NC1CCC(C(=O)O)C1 + O: oxidation of the C(=O)-H group with hydrogen peroxide | -87.6 | -86.6
NC1CCC(C=O)C1 + [H][H] ⇌ NC1CCC(CO)C1: hydrogenation of the C=O bond | -18.6 | -9.3
NCCSC[N+](=O)[O-] + 3 [H][H] ⇌ NCCSCN + 2 O: reduction of the nitro group with hydrogen | -105.0 | -102.1
NCCSC[N+](=O)[O-] + ClCl ⇌ NC(Cl)CSC[N+](=O)[O-] + Cl: chlorination of a saturated carbon | -34.6 | -34.0
CO[SiH2]B(O)O + ClCl ⇌ OB(O)[SiH2]OCCl + Cl: chlorination of a saturated carbon | -31.1 | -30.1
O=Cc1nnc(Br)s1 + Cl ⇌ O=Cc1nnc(Cl)s1 + Br: exchange of bromine for chlorine | 1.3 | 1.3
O=Cc1nnc(Br)s1 + NO ⇌ ON=Cc1nnc(Br)s1 + O: oxime formation | -15.3 | -13.6
C=CC1CCOO1 + ClCl ⇌ C=CC1CC(Cl)OO1 + Cl: chlorination of a saturated carbon | -30.8 | -30.0
C=CC1CCOO1 + Br ⇌ CC(Br)C1CCOO1: addition of hydrogen bromide to the C=C bond | -19.0 | -8.0
CP(C)N1C=CC=CC1 + ClCl ⇌ CP(C)N1C=CC=CC1Cl + Cl: chlorination of a saturated carbon | -38.2 | -37.7
CP(C)N1C=CC=CC1 + Br ⇌ CP(C)N1CC=CCC1Br: addition of hydrogen bromide to the C=C bond | -14.8 | -3.7
N#CC1CCN(C=O)C1 + OO ⇌ N#CC1CCN(C(=O)O)C1 + O: oxidation of the C(=O)-H group with hydrogen peroxide | -83.9 | -82.6
N#CC1CCN(C=O)C1 + ClCl ⇌ N#CC1(Cl)CCN(C=O)C1 + Cl: chlorination of a saturated carbon | -25.4 | -24.7
OCCc1cnn[nH]1 + C ⇌ CCO + Cc1cnn[nH]1: exchange of groups with methane | 4.9 | 2.2
OCCc1cnn[nH]1 + ClCl ⇌ OCCc1[nH]nnc1Cl + Cl: chlorination of the aromatic ring | -27.3 | -26.7
NCCN=CCCl + ClCl ⇌ NC(Cl)CN=CCCl + Cl: chlorination of a saturated carbon | -35.7 | -35.0
NCCN=CCCl + C ⇌ CCN=CCCl + CN: exchange of groups with methane | 5.5 | 3.3